**Geometry and vibrations (calculated, gas phase, Å, at the energy minimum)**

**C=C(Oc1ccccc1)C1CC1, C11H12O**

24
C=C(Oc1ccccc1)C1CC1 C11H12O
C -0.1050 -1.7934 0.9355
C -0.6009 -1.1946 -0.1499
O -0.2591 0.0677 -0.5698
C 0.5965 0.7932 0.2365
C 0.0788 1.5275 1.2943
C 0.9372 2.3031 2.0645
C 2.2982 2.3390 1.7767
C 2.8015 1.5978 0.7132
C 1.9502 0.8173 -0.0625
C -1.5907 -1.8075 -1.0545
C -2.6658 -0.9574 -1.6834
C -1.5615 -1.5088 -2.5317
H 0.6173 -1.3194 1.5805
H -0.4400 -2.7898 1.1745
H -0.9811 1.4835 1.5004
H 0.5420 2.8814 2.8875
H 2.9620 2.9447 2.3764
H 3.8572 1.6266 0.4847
H 2.3186 0.2328 -0.8931
H -1.8706 -2.8099 -0.7679
H -2.6384 0.0988 -1.4659
H -3.6490 -1.3930 -1.7707
H -1.7877 -2.3242 -3.2010
H -0.8098 -0.8157 -2.8745

Harmonic vibrations (cm^-1): 28, 38, 90, 98, 178, 262, 280, 410, 419, 426, 451, 525, 622, 634, 640, 705, 721, 747, 786, 815, 819, 836, 846, 850, 924, 926, 959, 983, 987, 1003, 1022, 1042, 1057, 1084, 1090, 1091, 1130, 1171, 1180, 1210, 1225, 1263, 1315, 1318, 1344, 1378, 1458, 1466, 1488, 1509, 1530, 1641, 1645, 1698, 3153, 3156, 3177, 3186, 3193, 3193, 3203, 3208, 3214, 3242, 3255, 3272
Zero-point energy: 125.5 kcal/mol
Entropy at 298.15 K (vibrations below 60 cm^-1 counted as 60): 427.3 J/(mol K)
Rotational constants (GHz): 2.491, 0.506, 0.499

**C=C(c1ccc(Cl)cc1)C1CC1, C11H11Cl**

23
C=C(c1ccc(Cl)cc1)C1CC1 C11H11Cl
C -0.8959 0.6125 -2.0723
C -0.0823 0.2088 -1.0882
C -0.3405 0.5439 0.3323
C 0.7039 0.5608 1.2604
C 0.4856 0.8993 2.5907
C -0.7992 1.2101 3.0081
Cl -1.0840 1.6300 4.6634
C -1.8640 1.1778 2.1164
C -1.6281 0.8436 0.7911
C 1.1489 -0.5797 -1.3846
C 1.1567 -1.6142 -2.4689
C 1.1944 -2.0396 -1.0253
H -0.6850 0.3556 -3.1001
H -1.7685 1.2200 -1.8809
H 1.7068 0.3121 0.9454
H 1.3013 0.9187 3.2980
H -2.8621 1.4016 2.4622
H -2.4652 0.7937 0.1094
H 2.0781 -0.0399 -1.2490
H 0.2372 -1.7805 -3.0091
H 2.0567 -1.7250 -3.0538
H 2.1142 -2.4440 -0.6316
H 0.2913 -2.4655 -0.6136

Harmonic vibrations (cm^-1): 32, 51, 91, 140, 192, 263, 290, 316, 328, 414, 446, 476, 488, 606, 638, 650, 699, 749, 759, 799, 833, 838, 851, 859, 925, 955, 965, 967, 982, 1032, 1055, 1083, 1104, 1120, 1124, 1136, 1141, 1201, 1206, 1226, 1286, 1311, 1330, 1413, 1425, 1454, 1472, 1515, 1533, 1610, 1642, 1676, 3142, 3144, 3152, 3157, 3194, 3200, 3213, 3215, 3232, 3245, 3246
Zero-point energy: 117.0 kcal/mol
Entropy at 298.15 K (vibrations below 60 cm^-1 counted as 60): 433.0 J/(mol K)
Rotational constants (GHz): 2.342, 0.376, 0.340

**C=C(c1ccc(F)cc1)C1CC1, C11H11F**

23
C=C(c1ccc(F)cc1)C1CC1 C11H11F
C 0.0835 1.8313 -1.4276
C 0.0350 0.5952 -0.9152
C 0.4885 0.2957 0.4642
C 0.5116 1.2830 1.4559
C 0.9574 1.0077 2.7410
C 1.3800 -0.2766 3.0340
F 1.8125 -0.5506 4.2762
C 1.3571 -1.2872 2.0935
C 0.9015 -0.9930 0.8131
C -0.4583 -0.5533 -1.7294
C -1.5874 -0.3809 -2.6996
C -1.8049 -1.1501 -1.4238
H -0.2529 2.0216 -2.4362
H 0.4757 2.6686 -0.8687
H 0.1562 2.2777 1.2285
H 0.9694 1.7649 3.5107
H 1.6859 -2.2797 2.3630
H 0.8740 -1.7829 0.0770
H 0.3051 -1.2617 -2.0268
H -1.5456 -0.9352 -3.6247
H -2.0421 0.5951 -2.7724
H -1.9178 -2.2218 -1.4824
H -2.3842 -0.6680 -0.6503

Harmonic vibrations (cm^-1): 30, 55, 105, 155, 209, 289, 319, 344, 394, 422, 461, 498, 538, 613, 644, 688, 708, 758, 787, 823, 826, 845, 856, 865, 923, 953, 962, 965, 976, 1033, 1055, 1083, 1104, 1117, 1131, 1140, 1181, 1204, 1225, 1269, 1288, 1318, 1328, 1415, 1431, 1456, 1472, 1516, 1553, 1633, 1656, 1677, 3143, 3145, 3152, 3157, 3196, 3202, 3216, 3218, 3232, 3244, 3246
Zero-point energy: 117.9 kcal/mol
Entropy at 298.15 K (vibrations below 60 cm^-1 counted as 60): 422.1 J/(mol K)
Rotational constants (GHz): 2.391, 0.498, 0.438

**C=C(c1ccccc1)C1CC1, C11H12**

23
C=C(c1ccccc1)C1CC1 C11H12
C 1.5005 -1.7411 -0.3431
C 0.9061 -0.5436 -0.2674
C -0.5684 -0.3870 -0.2945
C -1.1448 0.8316 -0.6635
C -2.5260 0.9871 -0.7086
C -3.3609 -0.0688 -0.3678
C -2.8014 -1.2827 0.0201
C -1.4231 -1.4381 0.0576
C 1.7182 0.7047 -0.1737
C 1.7611 1.4600 1.1258
C 2.9847 0.7380 0.6273
H 0.9372 -2.6568 -0.4486
H 2.5775 -1.8203 -0.3201
H -0.5105 1.6676 -0.9196
H -2.9474 1.9369 -1.0064
H -4.4343 0.0538 -0.3937
H -3.4400 -2.1072 0.3048
H -1.0061 -2.3796 0.3857
H 1.7146 1.3187 -1.0659
H 1.7530 2.5388 1.0940
H 1.2333 1.0204 1.9591
H 3.8044 1.3308 0.2519
H 3.2723 -0.1633 1.1465

Harmonic vibrations (cm^-1): 29, 62, 129, 180, 237, 302, 367, 409, 431, 458, 574, 622, 628, 692, 717, 734, 790, 799, 832, 854, 858, 922, 930, 957, 965, 987, 1004, 1018, 1050, 1054, 1082, 1100, 1112, 1132, 1139, 1174, 1202, 1207, 1226, 1291, 1322, 1358, 1415, 1446, 1472, 1481, 1515, 1535, 1624, 1650, 1676, 3143, 3145, 3152, 3158, 3180, 3187, 3197, 3204, 3210, 3232, 3244, 3246
Zero-point energy: 123.0 kcal/mol
Entropy at 298.15 K (vibrations below 60 cm^-1 counted as 60): 404.2 J/(mol K)
Rotational constants (GHz): 2.473, 0.723, 0.604